# Computed geometry (gas phase, Å, at the energy minimum)

24
C6H13F2NOSi
H -2.30 0.67 -2.14
H -2.61 1.16 1.42
C -1.42 1.07 -1.63
F 2.93 1.91 -0.57
Si -1.01 0.06 -0.12
C -2.43 0.13 1.09
O 1.48 -1.31 2.09
C -0.65 -1.71 -0.60
C 1.79 0.14 0.44
H 3.54 0.03 -0.81
H 0.58 1.87 0.48
H -2.22 -0.47 1.98
H -0.59 1.08 -2.34
H 1.98 -2.03 2.46
C 2.62 0.60 -0.71
H -0.35 -2.29 0.27
F 1.91 0.49 -1.87
C 0.51 0.81 0.75
H -3.35 -0.24 0.64
N 2.29 -0.88 1.04
H -1.64 2.11 -1.36
H -1.54 -2.17 -1.03
H 0.33 0.75 1.83
H 0.15 -1.76 -1.34
SMILES: C[Si](C)(C)C/C(=N\O)C(F)F

31
C9H19NOSi
C 0.50 0.93 0.54
H -4.17 -0.91 -0.10
H -2.98 1.26 0.28
C 0.64 -0.02 -2.38
C 2.37 2.29 -1.40
H 1.60 3.00 -1.69
Si 1.63 0.64 -0.94
C 2.97 -0.58 -0.51
H 2.93 2.72 -0.56
C -2.74 0.41 0.91
C -2.44 -1.72 0.97
H -0.19 0.64 -2.64
H -2.57 0.75 1.93
H -1.55 -0.55 -0.63
H 1.11 1.34 1.35
H 3.06 2.19 -2.24
H 1.27 -0.12 -3.27
H -4.43 -0.90 1.66
C -1.60 -0.54 0.46
O 1.49 -0.75 2.33
H -2.42 -2.64 0.39
H -2.18 -1.94 2.00
H 2.55 -1.54 -0.21
C -3.69 -0.82 0.87
H 3.63 -0.75 -1.36
N 0.21 -1.12 1.86
H -0.23 1.70 0.25
H 3.57 -0.22 0.33
C -0.23 -0.28 1.01
H 0.22 -1.01 -2.17
H 1.68 -1.44 2.97
SMILES: C[Si](C)(C)C/C(=N\O)C1CCC1

32
C12H16N2OSi
H -2.65 0.26 -1.23
C -2.04 0.23 2.02
C 2.71 -0.19 -1.61
C -3.08 -2.24 0.53
H 0.75 -1.20 1.10
Si -1.70 -1.00 0.66
O -0.43 3.36 -0.90
H 3.39 1.76 1.08
N -1.34 2.29 -0.96
H -3.18 -2.82 1.45
H -2.91 -2.95 -0.29
H -1.22 0.94 2.12
C 1.36 0.07 -1.73
H -2.95 0.79 1.82
H -1.02 4.11 -0.98
H 0.98 2.24 0.84
H -1.30 -0.75 -1.76
C -0.75 1.15 -0.95
H -4.04 -1.75 0.34
H -2.15 -0.27 2.98
N 5.98 -0.09 -0.33
H -0.16 -2.49 1.89
C 4.85 0.14 -0.45
H 0.79 -0.41 -2.51
C 0.72 0.94 -0.85
H 0.16 -2.57 0.16
C 3.45 0.42 -0.59
C 1.46 1.56 0.16
C -0.09 -1.89 0.98
C -1.63 -0.06 -0.98
H 3.21 -0.87 -2.30
C 2.82 1.29 0.30
SMILES: C[Si](C)(C)C/C(=N/O)c1ccc(C#N)cc1

32
C12H16N2OSi
N 1.51 0.85 -1.84
C 1.68 2.08 1.52
C -0.48 1.53 -0.59
Si -0.12 1.69 1.27
C -1.50 -2.72 -1.05
C 0.83 -3.20 -1.49
C -0.48 -3.64 -1.27
C -1.21 -1.36 -1.05
H 2.58 2.30 -2.28
C 0.40 0.55 -1.26
H -1.53 1.26 -0.70
H 2.11 -1.49 -1.64
C -0.55 0.09 2.13
C 1.11 -1.84 -1.48
O 1.77 2.23 -1.77
H 1.62 -3.92 -1.65
H 0.06 -0.74 1.75
H -0.97 4.01 1.42
H -1.60 -0.18 1.98
H -2.02 -0.66 -0.88
N -1.00 -6.18 -1.26
C -1.20 3.07 1.92
H 1.92 2.16 2.59
C -0.77 -5.04 -1.26
H -0.37 0.17 3.20
H 1.95 3.03 1.04
C 0.09 -0.90 -1.27
H -0.34 2.52 -1.03
H -2.26 2.86 1.76
H 2.31 1.30 1.09
H -1.05 3.22 2.99
H -2.51 -3.06 -0.89
SMILES: C[Si](C)(C)C/C(=N\O)c1ccc(C#N)cc1

30
C10H16N2OSi
H 0.95 -1.68 3.06
H 2.76 -2.47 -1.42
H -0.14 1.29 1.52
C -2.04 -2.24 1.72
C 0.98 -1.74 1.97
H -1.64 1.11 -1.65
N 0.30 3.84 -1.86
H -1.07 0.65 2.88
C 0.64 -0.39 -1.19
N 1.81 -0.87 -1.42
H -1.72 3.53 -2.03
H -0.40 -2.23 -0.96
H -2.98 -1.89 1.30
O 1.86 -2.25 -1.15
C -0.51 -1.19 -0.66
H -2.15 -2.27 2.81
Si -0.62 -1.13 1.23
H -1.88 -3.27 1.38
C -0.72 1.68 -1.64
C -0.96 0.62 1.79
C 1.48 3.25 -1.65
H 2.35 3.90 -1.66
C -0.77 3.05 -1.86
H 2.62 1.47 -1.26
C 0.51 1.07 -1.42
H 1.17 -2.78 1.69
C 1.64 1.89 -1.43
H -1.87 1.01 1.35
H 1.82 -1.14 1.62
H -1.45 -0.82 -1.06
SMILES: C[Si](C)(C)C/C(=N\O)c1ccncc1

22
C5H13NO2Si
H -1.77 -2.95 -2.92
O -0.15 0.03 -2.42
C -1.51 0.01 1.14
H 0.96 1.02 3.11
C 0.96 -0.77 -0.46
H -0.01 2.92 0.82
H 2.35 0.55 2.14
N -0.55 -2.15 -1.74
H -2.12 0.10 0.24
H -0.18 2.28 -0.82
Si 0.27 0.47 0.79
O -1.41 -2.07 -2.87
H 1.13 -1.72 0.04
C 1.30 0.32 2.34
H 1.25 -0.68 2.76
C 0.38 2.20 0.11
H -0.77 -0.26 -3.11
H -1.59 -1.01 1.50
H 1.42 2.47 -0.11
H 1.91 -0.41 -0.84
C 0.04 -1.02 -1.60
H -1.93 0.67 1.90
SMILES: C[Si](C)(C)C/C(O)=N/O